Computed bond lengths and angles (isolated molecules, atoms numbered as in the SMILES, hydrogens last)

**CCCNC(=O)CF**

| bond | length (Å) |
| --- | --- |
| C1-C2 | 1.521 |
| C2-C3 | 1.521 |
| C3-N4 | 1.450 |
| N4-C5 | 1.345 |
| C5=O6 | 1.219 |
| C5-C7 | 1.514 |
| C7-F8 | 1.388 |
| C1-H9 | 1.088 |
| C1-H10 | 1.090 |
| C1-H11 | 1.090 |
| C2-H12 | 1.092 |
| C2-H13 | 1.091 |
| C3-H14 | 1.089 |
| C3-H15 | 1.090 |
| N4-H16 | 1.004 |
| C7-H17 | 1.087 |
| C7-H18 | 1.087 |

| angle | value (degrees) |
| --- | --- |
| C1-C2-C3 | 111.4 |
| C2-C3-N4 | 112.9 |
| C3-N4-C5 | 121.4 |
| N4-C5-O6 | 124.9 |
| N4-C5-C7 | 115.8 |
| O6-C5-C7 | 119.3 |
| C5-C7-F8 | 112.1 |

**C#CN1C[C@@H]1[C@H]1CO1**

| bond | length (Å) |
| --- | --- |
| C1#C2 | 1.206 |
| C2-N3 | 1.357 |
| N3-C4 | 1.472 |
| C4-C5 | 1.481 |
| C5-C6 | 1.481 |
| C6-C7 | 1.462 |
| C7-O8 | 1.428 |
| C5-N3 | 1.479 |
| O8-C6 | 1.428 |
| C1-H9 | 1.060 |
| C4-H10 | 1.079 |
| C4-H11 | 1.082 |
| C5-H12 | 1.082 |
| C6-H13 | 1.084 |
| C7-H14 | 1.083 |
| C7-H15 | 1.082 |

| angle | value (degrees) |
| --- | --- |
| C1-C2-N3 | 176.9 |
| C2-N3-C4 | 116.7 |
| C2-N3-C5 | 117.9 |
| C4-N3-C5 | 60.2 |
| N3-C4-C5 | 60.1 |
| C4-C5-C6 | 119.7 |
| C4-C5-N3 | 59.6 |
| C6-C5-N3 | 120.1 |
| C5-C6-C7 | 119.9 |
| C5-C6-O8 | 115.5 |
| C7-C6-O8 | 59.2 |
| C6-C7-O8 | 59.2 |
| C7-O8-C6 | 61.6 |

**Oc1cc(C2CC2)ccn1**

| bond | length (Å) |
| --- | --- |
| O1-C2 | 1.350 |
| C2:C3 | 1.396 |
| C3:C4 | 1.385 |
| C4-C5 | 1.478 |
| C5-C6 | 1.510 |
| C6-C7 | 1.494 |
| C4:C8 | 1.403 |
| C8:C9 | 1.379 |
| C9:N10 | 1.342 |
| N10:C2 | 1.320 |
| C7-C5 | 1.509 |
| O1-H11 | 0.964 |
| C3-H12 | 1.080 |
| C5-H13 | 1.080 |
| C6-H14 | 1.079 |
| C6-H15 | 1.080 |
| C7-H16 | 1.080 |
| C7-H17 | 1.079 |
| C8-H18 | 1.080 |
| C9-H19 | 1.082 |

| angle | value (degrees) |
| --- | --- |
| O1-C2-C3 | 118.0 |
| O1-C2-N10 | 117.4 |
| C3-C2-N10 | 124.6 |
| C2-C3-C4 | 118.5 |
| C3-C4-C5 | 119.9 |
| C3-C4-C8 | 117.6 |
| C5-C4-C8 | 122.4 |
| C4-C5-C6 | 120.1 |
| C4-C5-C7 | 120.2 |
| C6-C5-C7 | 59.3 |
| C5-C6-C7 | 60.3 |
| C6-C7-C5 | 60.3 |
| C4-C8-C9 | 118.9 |
| C8-C9-N10 | 123.9 |